Bond lengths and angles, calculated (isolated molecules, atoms numbered as in the SMILES, hydrogens last)

CS[C@@H]1CC[C@@]2(S(=O)(=O)Nc3ccccc3)SCC[C@@H]12

bond,length (Å)
C1-S2,1.801
S2-C3,1.811
C3-C4,1.542
C4-C5,1.527
C5-C6,1.532
C6-S7,1.810
S7=O8,1.427
S7=O9,1.429
S7-N10,1.645
N10-C11,1.424
C11:C12,1.393
C12:C13,1.390
C13:C14,1.390
C14:C15,1.392
C15:C16,1.389
C6-S17,1.819
S17-C18,1.822
C18-C19,1.524
C19-C20,1.522
C20-C3,1.550
C20-C6,1.545
C16:C11,1.393
C1-H21,1.087
C1-H22,1.089
C1-H23,1.088
C3-H24,1.091
C4-H25,1.088
C4-H26,1.090
C5-H27,1.090
C5-H28,1.088
N10-H29,1.012
C12-H30,1.082
C13-H31,1.081
C14-H32,1.080
C15-H33,1.081
C16-H34,1.079
C18-H35,1.087
C18-H36,1.089
C19-H37,1.091
C19-H38,1.088
C20-H39,1.091

angle,value (degrees)
C1-S2-C3,101.1
S2-C3-C4,115.2
S2-C3-C20,112.8
C4-C3-C20,106.9
C3-C4-C5,105.6
C4-C5-C6,103.1
C5-C6-S7,112.9
C5-C6-S17,112.7
C5-C6-C20,105.4
S7-C6-S17,109.8
S7-C6-C20,109.2
S17-C6-C20,106.6
C6-S7-O8,108.5
C6-S7-O9,106.9

CS[C@@H]1CC[C@@]2(S(=O)(=O)Nc3ccccc3)SCC[C@H]12

bond,length (Å)
C1-S2,1.799
S2-C3,1.809
C3-C4,1.559
C4-C5,1.553
C5-C6,1.531
C6-S7,1.834
S7=O8,1.428
S7=O9,1.426
S7-N10,1.650
N10-C11,1.424
C11:C12,1.393
C12:C13,1.389
C13:C14,1.392
C14:C15,1.390
C15:C16,1.390
C6-S17,1.809
S17-C18,1.850
C18-C19,1.545
C19-C20,1.514
C20-C3,1.527
C20-C6,1.539
C16:C11,1.393
C1-H21,1.089
C1-H22,1.088
C1-H23,1.087
C3-H24,1.091
C4-H25,1.089
C4-H26,1.087
C5-H27,1.091
C5-H28,1.087
N10-H29,1.012
C12-H30,1.079
C13-H31,1.081
C14-H32,1.080
C15-H33,1.081
C16-H34,1.083
C18-H35,1.087
C18-H36,1.085
C19-H37,1.086
C19-H38,1.089
C20-H39,1.096

angle,value (degrees)
C1-S2-C3,98.2
S2-C3-C4,116.0
S2-C3-C20,112.1
C4-C3-C20,102.7
C3-C4-C5,107.3
C4-C5-C6,103.3
C5-C6-S7,109.6
C5-C6-S17,121.9
C5-C6-C20,100.3
S7-C6-S17,107.0
S7-C6-C20,117.3
S17-C6-C20,101.0
C6-S7-O8,108.1
C6-S7-O9,109.4

CS[C@@H]1CC[C@]2(S(=O)(=O)Nc3ccccc3)SCC[C@@H]12

bond,length (Å)
C1-S2,1.802
S2-C3,1.803
C3-C4,1.552
C4-C5,1.557
C5-C6,1.534
C6-S7,1.826
S7=O8,1.429
S7=O9,1.428
S7-N10,1.645
N10-C11,1.424
C11:C12,1.393
C12:C13,1.389
C13:C14,1.392
C14:C15,1.390
C15:C16,1.390
C6-S17,1.802
S17-C18,1.847
C18-C19,1.547
C19-C20,1.515
C20-C3,1.522
C20-C6,1.535
C16:C11,1.393
C1-H21,1.088
C1-H22,1.087
C1-H23,1.087
C3-H24,1.090
C4-H25,1.090
C4-H26,1.086
C5-H27,1.090
C5-H28,1.086
N10-H29,1.012
C12-H30,1.079
C13-H31,1.081
C14-H32,1.080
C15-H33,1.081
C16-H34,1.083
C18-H35,1.087
C18-H36,1.086
C19-H37,1.086
C19-H38,1.089
C20-H39,1.097

angle,value (degrees)
C1-S2-C3,100.1
S2-C3-C4,110.2
S2-C3-C20,115.3
C4-C3-C20,101.7
C3-C4-C5,107.1
C4-C5-C6,104.1
C5-C6-S7,109.5
C5-C6-S17,121.6
C5-C6-C20,100.9
S7-C6-S17,107.9
S7-C6-C20,114.2
S17-C6-C20,102.7
C6-S7-O8,108.5
C6-S7-O9,108.6

CS[C@@H]1CC[C@]2(S(=O)(=O)Nc3ccccc3)SCC[C@H]12

bond,length (Å)
C1-S2,1.801
S2-C3,1.801
C3-C4,1.525
C4-C5,1.527
C5-C6,1.542
C6-S7,1.808
S7=O8,1.429
S7=O9,1.428
S7-N10,1.646
N10-C11,1.424
C11:C12,1.393
C12:C13,1.390
C13:C14,1.390
C14:C15,1.392
C15:C16,1.389
C6-S17,1.812
S17-C18,1.810
C18-C19,1.520
C19-C20,1.531
C20-C3,1.541
C20-C6,1.569
C16:C11,1.393
C1-H21,1.088
C1-H22,1.087
C1-H23,1.088
C3-H24,1.093
C4-H25,1.092
C4-H26,1.088
C5-H27,1.089
C5-H28,1.088
N10-H29,1.012
C12-H30,1.083
C13-H31,1.081
C14-H32,1.080
C15-H33,1.081
C16-H34,1.079
C18-H35,1.088
C18-H36,1.088
C19-H37,1.090
C19-H38,1.090
C20-H39,1.090

angle,value (degrees)
C1-S2-C3,99.0
S2-C3-C4,112.1
S2-C3-C20,116.4
C4-C3-C20,103.9
C3-C4-C5,102.0
C4-C5-C6,103.5
C5-C6-S7,113.1
C5-C6-S17,112.0
C5-C6-C20,106.8
S7-C6-S17,109.2
S7-C6-C20,107.5
S17-C6-C20,107.9
C6-S7-O8,107.2
C6-S7-O9,107.7